Reaction enthalpies from bond strengths, computed (gas phase, 298.15 K, bond dissociation enthalpies in kcal/mol, from a machine-learned potential, ±0.5 kcal/mol)

CC(CCC(N)=O)[N+](=O)[O-] + [H][H] → CCC(N)=O + CC[N+](=O)[O-]: ΔH -4.4 kcal/mol
  broken: C-C in CC(CCC(N)=O)[N+](=O)[O-] 88.8, H-H in [H][H] 104.1
  formed: C-H in CCC(N)=O 101.6, C-H in CC[N+](=O)[O-] 95.7